**Computed conformers (gas phase, atoms numbered as in the SMILES, hydrogens last, machine-learned potential, ±0.1 kcal/mol)**

COC/N=C\C=C\c1ccc(C(F)(F)F)cc1

conformer: shape | energy above the lowest (kcal/mol)
1: C1-O2-C3-N4 -66°; O2-C3-N4-C5 -176°; N4-C5-C6-C7 -179°; C6-C7-C8-C9 7°; C10-C11-C12-F13 -16° | 0.00
2: C1-O2-C3-N4 67°; O2-C3-N4-C5 44°; N4-C5-C6-C7 -179°; C6-C7-C8-C9 177°; C10-C11-C12-F13 119° | 0.34
3: C1-O2-C3-N4 69°; O2-C3-N4-C5 57°; N4-C5-C6-C7 178°; C6-C7-C8-C9 -6°; C10-C11-C12-F13 17° | 0.36
4: C1-O2-C3-N4 -172°; O2-C3-N4-C5 -60°; N4-C5-C6-C7 -178°; C6-C7-C8-C9 -170°; C10-C11-C12-F13 -128° | 1.83
5: C1-O2-C3-N4 173°; O2-C3-N4-C5 59°; N4-C5-C6-C7 178°; C6-C7-C8-C9 -13°; C10-C11-C12-F13 18° | 1.88

CC(=O)[C@]12CNN([Si](C)(C)C)[C@H]1O[C@H](B(O)OC=O)C2

1: C1-C2-C4-C5 177°; N6-N7-Si8-C9 -55°; O13-C14-B15-O16 -6°; C14-B15-O16-H38 3°; C14-B15-O17-C18 -6°; hydrogen bond O16-H···O13 2.09 Å | 0.00
2: C1-C2-C4-C5 179°; N6-N7-Si8-C9 65°; O13-C14-B15-O16 -3°; C14-B15-O16-H38 2°; C14-B15-O17-C18 179°; hydrogen bond O16-H···O13 2.14 Å | 1.26
3: C1-C2-C4-C5 178°; N6-N7-Si8-C9 66°; O13-C14-B15-O16 -107°; C14-B15-O16-H38 177°; C14-B15-O17-C18 -176°; hydrogen bond O16-H···O19 1.90 Å | 1.37
4: C1-C2-C4-C5 -64°; N6-N7-Si8-C9 58°; O13-C14-B15-O16 -6°; C14-B15-O16-H38 2°; C14-B15-O17-C18 180°; hydrogen bond O16-H···O13 2.12 Å | 1.87
5: C1-C2-C4-C5 -179°; N6-N7-Si8-C9 58°; O13-C14-B15-O16 117°; C14-B15-O16-H38 177°; C14-B15-O17-C18 158° | 10.77

CC(=O)[C@]12CNN([Si](C)(C)C)[C@@H]1O[C@@H](B(O)OC=O)C2

1: C1-C2-C4-C5 122°; N6-N7-Si8-C9 -68°; O13-C14-B15-O16 -4°; C14-B15-O16-H38 -2°; C14-B15-O17-C18 16°; hydrogen bond O16-H···O13 2.08 Å | 0.00
2: C1-C2-C4-C5 118°; N6-N7-Si8-C9 173°; O13-C14-B15-O16 15°; C14-B15-O16-H38 177°; C14-B15-O17-C18 -176°; hydrogen bond O16-H···O19 1.92 Å | 0.77
3: C1-C2-C4-C5 37°; N6-N7-Si8-C9 -66°; O13-C14-B15-O16 -8°; C14-B15-O16-H38 -1°; C14-B15-O17-C18 177°; hydrogen bond O16-H···O13 2.13 Å | 2.05
4: C1-C2-C4-C5 112°; N6-N7-Si8-C9 -66°; O13-C14-B15-O16 -98°; C14-B15-O16-H38 -1°; C14-B15-O17-C18 -172° | 5.48
5: C1-C2-C4-C5 36°; N6-N7-Si8-C9 60°; O13-C14-B15-O16 -114°; C14-B15-O16-H38 0°; C14-B15-O17-C18 -173° | 5.60

CC(C)CC(=O)C(=O)CBr

1: C1-C2-C4-C5 -65°; C2-C4-C5-O6 106°; C4-C5-C7-O8 -24°; C5-C7-C9-Br10 -76° | 0.00
2: C1-C2-C4-C5 68°; C2-C4-C5-O6 13°; C4-C5-C7-O8 -24°; C5-C7-C9-Br10 -73° | 0.39
3: C1-C2-C4-C5 -70°; C2-C4-C5-O6 -8°; C4-C5-C7-O8 -26°; C5-C7-C9-Br10 -73° | 0.40
4: C1-C2-C4-C5 64°; C2-C4-C5-O6 78°; C4-C5-C7-O8 -13°; C5-C7-C9-Br10 -78° | 0.85
5: C1-C2-C4-C5 64°; C2-C4-C5-O6 -94°; C4-C5-C7-O8 -15°; C5-C7-C9-Br10 -76° | 1.05